**Geometry and vibrations, computed (isolated molecules, Å, at the energy minimum)**

FC(F)N1C[C@]2(Sc3ccccc3)CCCC[C@@H]2O1, C14H17F2NOS

Vibrational wavenumbers, cm⁻¹: 15, 44, 52, 63, 83, 126, 135, 158, 207, 230, 238, 272, 297, 331, 337, 365, 416, 426, 435, 458, 466, 512, 521, 555, 623, 640, 676, 706, 708, 717, 750, 764, 805, 845, 862, 867, 892, 898, 931, 941, 977, 990, 994, 1010, 1017, 1019, 1024, 1044, 1063, 1072, 1092, 1101, 1119, 1127, 1154, 1154, 1174, 1175, 1195, 1197, 1201, 1247, 1283, 1304, 1306, 1310, 1334, 1342, 1362, 1367, 1379, 1388, 1395, 1397, 1408, 1418, 1472, 1478, 1488, 1493, 1504, 1512, 1517, 1621, 1631, 3022, 3030, 3034, 3040, 3044, 3072, 3082, 3084, 3088, 3097, 3132, 3161, 3182, 3188, 3196, 3202, 3210
Zero-point energy: 8.003 eV
Entropy at 298.15 K (vibrations below 60 cm^-1 counted as 60): 546.0 J/(mol K)
Rotational constants (GHz): 0.482, 0.270, 0.200

36
C14H17F2NOS
C -0.465 1.159 -4.460
C 1.292 0.177 2.856
S 0.202 1.702 0.020
H 1.137 0.041 3.927
C -0.042 0.038 2.153
F -3.784 -1.764 1.189
N -1.573 -1.548 1.450
H 2.024 1.187 -2.153
O -0.594 -1.244 2.470
C 0.820 1.076 -3.933
C -2.840 -1.399 2.078
C -1.342 1.576 -2.254
H -2.542 1.489 -4.026
H 1.662 0.890 -4.584
H 0.824 -1.965 0.383
F -3.128 -0.109 2.433
H -2.894 -2.008 2.973
H -1.363 -1.163 -0.612
H 1.627 1.207 2.708
H 1.201 -0.880 -0.944
C -1.352 -0.609 0.323
C -1.544 1.413 -3.619
C -0.056 1.478 -1.720
H -2.174 1.788 -1.598
C 2.471 -0.659 0.808
H -0.623 1.035 -5.521
H 3.300 -0.585 2.805
H 2.062 -1.811 2.576
H 3.221 -1.354 0.429
C 1.131 -0.943 0.143
H 2.803 0.350 0.551
H -2.118 0.164 0.301
C 0.019 -0.009 0.623
C 2.344 -0.788 2.322
C 1.027 1.239 -2.568
H -0.733 0.826 2.468

FC(F)N1C[C@H]2[C@H](/C=C/c3ncc[nH]3)CC[C@]23CCS[C@H]13, C15H19F2N3S

Vibrational wavenumbers, cm⁻¹: 23, 30, 39, 60, 69, 85, 103, 132, 163, 178, 205, 228, 246, 284, 305, 311, 333, 368, 382, 405, 455, 503, 518, 530, 564, 581, 585, 638, 639, 656, 708, 723, 736, 750, 773, 781, 822, 851, 870, 876, 882, 888, 910, 929, 955, 977, 986, 993, 1000, 1008, 1026, 1043, 1047, 1068, 1086, 1103, 1108, 1117, 1131, 1141, 1145, 1172, 1191, 1192, 1197, 1209, 1234, 1239, 1243, 1256, 1274, 1278, 1298, 1304, 1322, 1328, 1341, 1345, 1354, 1360, 1364, 1368, 1389, 1392, 1413, 1447, 1472, 1484, 1492, 1497, 1503, 1506, 1519, 1585, 1714, 3020, 3023, 3034, 3038, 3042, 3058, 3060, 3088, 3088, 3097, 3106, 3109, 3119, 3126, 3144, 3150, 3258, 3289, 3672
Zero-point energy: 8.980 eV
Entropy at 298.15 K (vibrations below 60 cm^-1 counted as 60): 583.4 J/(mol K)
Rotational constants (GHz): 0.487, 0.140, 0.124

40
C15H19F2N3S
C -1.714 -2.538 0.135
C 0.230 -2.050 1.754
H -0.504 0.492 1.368
H -2.128 -3.097 0.973
C -1.496 -0.413 -0.815
C 0.592 -3.241 -0.481
C 1.592 3.694 -0.006
H -0.639 -1.843 2.381
H -4.203 -1.903 0.564
N 2.770 3.628 -0.596
C -3.714 -1.132 -0.028
H 0.189 -4.381 -2.301
C 3.114 4.926 -0.879
H 0.630 -0.747 -1.133
H 2.115 1.097 -0.149
C 0.800 2.580 0.487
F -4.117 0.091 0.406
H -0.135 2.822 0.982
H 1.622 -2.910 -0.624
H 2.109 -1.069 1.304
H 0.033 -2.629 -2.491
H 0.308 5.295 0.504
H 4.042 5.166 -1.367
C -0.098 -0.769 -0.320
S -1.874 -3.603 -1.367
C 2.140 5.788 -0.458
H 2.048 6.857 -0.503
H -1.642 -0.695 -1.862
C -0.215 -2.205 0.289
N -2.325 -1.230 0.066
H 1.319 -0.411 2.738
C -0.118 -3.463 -1.806
N 1.173 4.988 0.099
C 0.382 0.138 0.832
C 1.175 1.304 0.355
H -1.735 0.643 -0.696
F -4.188 -1.222 -1.309
C 1.140 -0.826 1.748
H 0.610 -4.179 0.077
H 0.711 -2.953 2.131

FC(F)N1C[C@H]2[C@H](/C=C\c3ncc[nH]3)CC[C@@]23CCS[C@H]13, C15H19F2N3S

Vibrational wavenumbers, cm⁻¹: 18, 37, 52, 75, 87, 95, 118, 131, 150, 180, 185, 225, 247, 264, 298, 318, 348, 383, 434, 457, 494, 520, 532, 538, 562, 590, 598, 618, 641, 660, 682, 724, 740, 749, 766, 780, 786, 794, 809, 858, 875, 895, 919, 923, 930, 956, 970, 977, 987, 995, 1002, 1028, 1047, 1057, 1091, 1108, 1109, 1135, 1136, 1150, 1166, 1173, 1186, 1197, 1208, 1215, 1234, 1242, 1250, 1252, 1265, 1271, 1289, 1296, 1305, 1318, 1330, 1338, 1355, 1376, 1383, 1392, 1426, 1437, 1473, 1478, 1484, 1492, 1494, 1510, 1515, 1520, 1528, 1582, 1689, 2958, 2973, 3054, 3058, 3062, 3067, 3083, 3085, 3101, 3111, 3120, 3124, 3142, 3143, 3146, 3166, 3258, 3288, 3672
Zero-point energy: 8.996 eV
Entropy at 298.15 K (vibrations below 60 cm^-1 counted as 60): 575.7 J/(mol K)
Rotational constants (GHz): 0.407, 0.200, 0.164

40
C15H19F2N3S
N -0.237 0.710 2.619
S 2.040 0.154 -3.496
C 2.823 -2.215 -1.027
N -1.285 -0.080 4.397
C -2.320 -0.620 2.242
H -3.028 -0.238 -1.607
H -3.029 -1.218 2.802
H -0.294 2.416 -1.763
C -0.189 0.597 4.870
H 2.307 2.481 -2.820
H -1.274 1.149 0.432
H 2.231 0.312 -1.205
C -2.180 0.430 -1.456
H 0.867 2.242 -3.812
H -1.973 -0.555 4.950
C -1.282 0.014 3.034
C -0.331 -0.567 -0.463
N 1.559 -1.615 -1.147
C -2.461 -0.545 0.909
H 1.144 2.056 -0.804
C -1.061 0.142 -2.525
H 1.530 -0.536 0.725
C 1.439 1.848 -2.976
H -2.556 1.448 -1.554
H -3.278 -1.105 0.467
C 0.441 1.076 3.755
H -0.757 -1.440 -0.975
C 0.897 -1.219 0.156
H -1.095 0.857 -3.346
H 3.282 -2.365 -2.001
C 0.564 1.752 -1.674
H -1.159 -0.858 -2.945
H 0.036 0.668 5.917
C -1.565 0.204 -0.024
C 0.183 0.267 -1.635
C 1.575 -0.320 -1.816
H 0.680 -2.106 0.744
H 1.345 1.656 3.706
F 3.706 -1.478 -0.270
F 2.704 -3.399 -0.386

FC(F)N1CC[C@H](CCc2nnsn2)C1, C8H12F2N4S

Vibrational wavenumbers, cm⁻¹: 9, 29, 31, 61, 81, 103, 143, 193, 214, 255, 302, 352, 377, 438, 464, 538, 556, 568, 596, 628, 661, 744, 761, 802, 817, 850, 870, 905, 927, 944, 973, 996, 1014, 1016, 1054, 1083, 1101, 1127, 1139, 1176, 1191, 1208, 1222, 1247, 1265, 1283, 1313, 1320, 1329, 1346, 1350, 1366, 1377, 1384, 1396, 1415, 1445, 1482, 1489, 1505, 1515, 1518, 1537, 2958, 3016, 3034, 3051, 3068, 3068, 3086, 3094, 3115, 3123, 3124, 3132
Zero-point energy: 5.782 eV
Entropy at 298.15 K (vibrations below 60 cm^-1 counted as 60): 501.6 J/(mol K)
Rotational constants (GHz): 1.103, 0.236, 0.219

27
C8H12F2N4S
C -0.096 1.929 -0.380
C -0.018 0.386 -0.439
C -1.038 -1.772 -1.340
N 1.188 -2.814 -1.034
H 0.969 0.101 -0.809
H -2.071 0.072 -0.973
H -0.973 0.129 -2.343
H 0.645 3.135 1.312
C 0.527 0.999 3.106
H -0.998 2.508 1.514
H 0.913 0.047 3.462
F -0.737 1.145 3.642
N 0.617 -2.147 -3.151
N 1.805 -2.598 -3.389
H -1.210 -2.176 -0.344
S 2.459 -3.157 -1.975
F 1.253 2.011 3.631
C -1.084 -0.240 -1.323
H -1.156 -0.141 1.328
H -1.817 -2.153 -2.000
H 0.414 -0.977 1.234
N 0.546 1.071 1.712
H -1.030 2.292 -0.808
C -0.103 -0.040 1.026
C 0.279 -2.274 -1.826
H 0.720 2.376 -0.943
C -0.005 2.289 1.109

FC(F)N1CC[C@]2(OC(F)(F)F)CCCCCC[C@H]12, C12H18F5NO

Vibrational wavenumbers, cm⁻¹: 42, 63, 66, 75, 95, 113, 160, 164, 188, 204, 209, 240, 262, 298, 334, 346, 358, 375, 406, 430, 455, 468, 491, 503, 564, 578, 607, 621, 630, 703, 726, 752, 783, 791, 830, 848, 860, 887, 913, 928, 966, 997, 1006, 1012, 1028, 1038, 1054, 1066, 1106, 1117, 1135, 1142, 1158, 1168, 1178, 1193, 1202, 1218, 1231, 1255, 1258, 1271, 1283, 1294, 1302, 1320, 1331, 1346, 1353, 1366, 1373, 1377, 1394, 1398, 1401, 1406, 1415, 1423, 1450, 1471, 1486, 1491, 1495, 1505, 1511, 1516, 1532, 3016, 3020, 3028, 3031, 3043, 3045, 3048, 3067, 3072, 3076, 3081, 3094, 3095, 3096, 3119, 3122, 3135, 3142
Zero-point energy: 8.290 eV
Entropy at 298.15 K (vibrations below 60 cm^-1 counted as 60): 551.0 J/(mol K)
Rotational constants (GHz): 0.431, 0.404, 0.287

37
C12H18F5NO
C 0.622 1.627 1.980
F -2.428 0.308 -0.933
H 1.966 0.177 1.105
C 0.037 2.023 -1.489
C 1.285 -1.699 -0.930
C 0.666 2.716 0.914
C -1.071 -2.563 1.630
F -2.229 -2.452 0.888
H 1.437 -2.004 -1.962
H 1.654 2.736 0.442
H 1.315 1.899 2.779
H 1.379 -3.484 0.323
C -1.989 -0.539 -1.868
F -1.920 0.156 -3.016
H 1.047 -0.393 2.469
N 0.044 -2.001 1.019
H 1.095 0.458 -2.492
H -0.853 3.573 -0.356
H -1.043 -0.199 0.877
F -2.913 -1.473 -2.042
C -0.036 -0.562 0.680
C 0.280 -0.549 -0.831
F -1.344 -1.910 2.789
H -0.817 1.931 -2.155
O -0.839 -1.139 -1.570
H -1.249 1.993 0.247
C -0.428 2.589 -0.152
H 0.561 3.675 1.422
H 0.697 2.760 -1.955
H -0.924 -3.621 1.833
H 1.784 0.903 -0.955
C 0.835 0.719 -1.463
H 2.236 -1.378 -0.506
C 0.649 -2.778 -0.070
C 0.972 0.202 1.560
H -0.103 -3.321 -0.645
H -0.375 1.621 2.431

FC(F)N1CC[C@]2(OC(F)(F)F)CCCCCC[C@@H]12, C12H18F5NO

Vibrational wavenumbers, cm⁻¹: 43, 54, 72, 75, 99, 114, 155, 174, 176, 206, 231, 243, 275, 297, 323, 347, 374, 388, 447, 460, 468, 486, 496, 532, 551, 564, 607, 635, 651, 684, 713, 746, 759, 796, 817, 861, 864, 896, 930, 944, 964, 980, 990, 994, 1014, 1027, 1042, 1085, 1107, 1122, 1134, 1145, 1151, 1164, 1178, 1184, 1193, 1214, 1224, 1236, 1257, 1268, 1288, 1306, 1317, 1336, 1345, 1350, 1361, 1369, 1377, 1378, 1391, 1394, 1397, 1407, 1415, 1422, 1440, 1486, 1489, 1491, 1496, 1503, 1516, 1521, 1523, 3021, 3037, 3039, 3042, 3045, 3050, 3059, 3070, 3078, 3081, 3086, 3088, 3102, 3108, 3116, 3120, 3135, 3151
Zero-point energy: 8.305 eV
Entropy at 298.15 K (vibrations below 60 cm^-1 counted as 60): 548.7 J/(mol K)
Rotational constants (GHz): 0.491, 0.324, 0.250

37
C12H18F5NO
H 2.554 -0.864 2.678
C 1.930 -0.651 1.808
H 0.394 -1.305 3.165
H 0.609 -0.644 -2.217
H 0.923 1.193 0.162
H 0.953 -2.208 -0.391
H -0.375 0.813 2.110
H 1.923 0.437 1.725
H -2.996 0.674 0.145
C -2.371 -1.794 -0.402
F 0.032 3.476 -0.071
C 1.193 -0.305 -1.361
F -2.229 -3.065 -0.755
H -0.235 3.647 -2.038
O -1.175 -1.214 -0.458
C 1.763 -1.526 -0.645
C -2.000 1.077 -0.014
H 2.010 0.298 -1.762
C -1.733 1.568 -1.427
H 2.379 -2.058 -1.373
H 0.328 -2.117 1.628
H -1.542 -0.486 2.164
F 1.569 2.958 -1.511
H -1.842 1.893 0.690
H 3.031 -2.242 0.894
H 3.484 -0.657 0.319
C 0.315 0.658 -0.565
H -2.187 2.534 -1.641
C 0.501 -1.144 2.092
N -0.269 1.656 -1.499
C 2.624 -1.275 0.589
C -0.610 -0.171 1.697
F -2.940 -1.765 0.809
F -3.260 -1.248 -1.249
H -2.090 0.850 -2.164
C -0.886 0.055 0.214
C 0.227 2.951 -1.344